Conformers, calculated (gas phase, atoms numbered as in the SMILES, hydrogens last, from a machine-learned potential, ±0.4 kJ/mol)

**OC1=CCC[C@@H]1Oc1ccccc1**

| conformer | shape | ΔE (kJ/mol) |
| --- | --- | --- |
| 1 | H14-O1-C2-C3 161°; C5-C6-O7-C8 79°; C6-O7-C8-C9 -3° | 0.00 |
| 2 | H14-O1-C2-C3 3°; C5-C6-O7-C8 153°; C6-O7-C8-C9 -163° | 9.42 |
| 3 | H14-O1-C2-C3 5°; C5-C6-O7-C8 150°; C6-O7-C8-C9 -159° | 10.12 |
| 4 | H14-O1-C2-C3 169°; C5-C6-O7-C8 -51°; C6-O7-C8-C9 155° | 10.15 |

**NC[C@@H]1CCC(=O)[C@@H](CO)C1**

| conformer | shape | ΔE (kJ/mol) |
| --- | --- | --- |
| 1 | H12-N1-C2-C3 -64°; N1-C2-C3-C4 -58°; C6-C8-C9-O10 61°; C8-C9-O10-H24 -67°; hydrogen bond O10-H···O7 2.13 Å | 0.00 |
| 2 | H12-N1-C2-C3 -176°; N1-C2-C3-C4 -177°; C6-C8-C9-O10 61°; C8-C9-O10-H24 -68°; hydrogen bond O10-H···O7 2.15 Å | 0.55 |
| 3 | H12-N1-C2-C3 83°; N1-C2-C3-C4 65°; C6-C8-C9-O10 -62°; C8-C9-O10-H24 65°; hydrogen bond O10-H···O7 2.11 Å | 8.92 |
| 4 | H12-N1-C2-C3 175°; N1-C2-C3-C4 -59°; C6-C8-C9-O10 -175°; C8-C9-O10-H24 178° | 9.82 |
| 5 | H12-N1-C2-C3 -73°; N1-C2-C3-C4 -167°; C6-C8-C9-O10 -65°; C8-C9-O10-H24 61°; hydrogen bond O10-H···O7 2.07 Å | 11.66 |

**C#CC/C=C\[C@@H](C=O)Cc1ccccc1**

| conformer | shape | ΔE (kJ/mol) |
| --- | --- | --- |
| 1 | C2-C3-C4-C5 -131°; C4-C5-C6-C7 139°; C5-C6-C7-O8 124°; C5-C6-C9-C10 68°; C6-C9-C10-C11 82° | 0.00 |
| 2 | C2-C3-C4-C5 141°; C4-C5-C6-C7 134°; C5-C6-C7-O8 122°; C5-C6-C9-C10 71°; C6-C9-C10-C11 83° | 2.52 |
| 3 | C2-C3-C4-C5 119°; C4-C5-C6-C7 -43°; C5-C6-C7-O8 152°; C5-C6-C9-C10 -59°; C6-C9-C10-C11 89° | 3.56 |
| 4 | C2-C3-C4-C5 -81°; C4-C5-C6-C7 140°; C5-C6-C7-O8 13°; C5-C6-C9-C10 70°; C6-C9-C10-C11 84° | 4.03 |
| 5 | C2-C3-C4-C5 69°; C4-C5-C6-C7 121°; C5-C6-C7-O8 138°; C5-C6-C9-C10 -47°; C6-C9-C10-C11 92° | 8.18 |

**CC(=O)O[C@@H](O)CC(=O)Cc1ccc(Cl)cc1**

| conformer | shape | ΔE (kJ/mol) |
| --- | --- | --- |
| 1 | C1-C2-O4-C5 177°; C2-O4-C5-O6 66°; O4-C5-O6-H22 -70°; O4-C5-C7-C8 65°; C5-C7-C8-O9 48°; hydrogen bond O6-H···O3 2.14 Å | 0.00 |
| 2 | C1-C2-O4-C5 176°; C2-O4-C5-O6 69°; O4-C5-O6-H22 -71°; O4-C5-C7-C8 67°; C5-C7-C8-O9 19°; hydrogen bond O6-H···O3 2.17 Å | 4.61 |
| 3 | C1-C2-O4-C5 178°; C2-O4-C5-O6 67°; O4-C5-O6-H22 -72°; O4-C5-C7-C8 59°; C5-C7-C8-O9 65°; hydrogen bond O6-H···O3 2.17 Å | 5.37 |
| 4 | C1-C2-O4-C5 177°; C2-O4-C5-O6 66°; O4-C5-O6-H22 -69°; O4-C5-C7-C8 -48°; C5-C7-C8-O9 115°; hydrogen bond O6-H···O3 2.11 Å | 6.06 |
| 5 | C1-C2-O4-C5 180°; C2-O4-C5-O6 67°; O4-C5-O6-H22 -72°; O4-C5-C7-C8 54°; C5-C7-C8-O9 -135°; hydrogen bond O6-H···O3 2.18 Å | 8.80 |

**CC(C)(C)N1CC[C@@H]2O[C@@H](CNc3nc[nH]n3)C[C@@H]2C1**

| conformer | shape | ΔE (kJ/mol) |
| --- | --- | --- |
| 1 | C1-C2-N5-C6 -58°; O9-C10-C11-N12 57°; C10-C11-N12-C13 88°; C11-N12-C13-N14 31°; C2 on N5 equatorial; O9 on C8 equatorial; C18 on C19 axial | 0.00 |
| 2 | C1-C2-N5-C6 -58°; O9-C10-C11-N12 -55°; C10-C11-N12-C13 -178°; C11-N12-C13-N14 -163°; C2 on N5 equatorial; O9 on C8 equatorial; C18 on C19 axial | 1.58 |
| 3 | C1-C2-N5-C6 -48°; O9-C10-C11-N12 59°; C10-C11-N12-C13 89°; C11-N12-C13-N14 -162° | 15.31 |
| 4 | C1-C2-N5-C6 -165°; O9-C10-C11-N12 56°; C10-C11-N12-C13 169°; C11-N12-C13-N14 -29° | 16.91 |

**CC(C)(C)N1CC[C@@H]2O[C@@H](CNc3nc[nH]n3)C[C@H]2C1**

| conformer | shape | ΔE (kJ/mol) |
| --- | --- | --- |
| 1 | C1-C2-N5-C6 -59°; O9-C10-C11-N12 -61°; C10-C11-N12-C13 -75°; C11-N12-C13-N14 162°; C2 on N5 equatorial; O9 on C8 equatorial; C18 on C19 equatorial | 0.00 |
| 2 | C1-C2-N5-C6 56°; O9-C10-C11-N12 54°; C10-C11-N12-C13 172°; C11-N12-C13-N14 161°; C2 on N5 equatorial; O9 on C8 equatorial; C18 on C19 equatorial | 0.16 |
| 3 | C1-C2-N5-C6 58°; O9-C10-C11-N12 53°; C10-C11-N12-C13 92°; C11-N12-C13-N14 -161°; C2 on N5 equatorial; O9 on C8 equatorial; C18 on C19 equatorial | 0.49 |
| 4 | C1-C2-N5-C6 170°; O9-C10-C11-N12 53°; C10-C11-N12-C13 92°; C11-N12-C13-N14 -158°; C2 on N5 equatorial; O9 on C8 equatorial; C18 on C19 equatorial | 0.59 |
| 5 | C1-C2-N5-C6 -59°; O9-C10-C11-N12 -60°; C10-C11-N12-C13 -175°; C11-N12-C13-N14 25°; C2 on N5 equatorial; O9 on C8 equatorial; C18 on C19 equatorial | 2.26 |